**Computed vibrations (isolated molecules, harmonic)**

**FC(F)(F)[C@@H]1CCC[C@@H](C(F)(F)F)O1, C7H8F6O**

Harmonic vibrations (cm^-1): 48, 60, 72, 123, 153, 206, 239, 264, 289, 308, 349, 388, 428, 472, 502, 535, 562, 575, 586, 602, 699, 756, 805, 851, 878, 898, 926, 968, 1011, 1084, 1100, 1105, 1159, 1177, 1194, 1204, 1224, 1236, 1255, 1291, 1322, 1332, 1345, 1371, 1383, 1398, 1402, 1433, 1452, 1488, 1496, 1512, 3047, 3056, 3058, 3064, 3092, 3106, 3113, 3121
Zero-point energy: 98.9 kcal/mol
Entropy at 298.15 K (vibrations below 60 cm^-1 counted as 60): 460.4 J/(mol K)
Rotational constants (GHz): 1.201, 0.459, 0.396

**FC(F)(F)[C@@H]1CCC[C@@H](C2CC2)O1, C9H13F3O**

Harmonic vibrations (cm^-1): 46, 69, 80, 125, 158, 206, 243, 278, 297, 326, 380, 420, 453, 484, 516, 544, 582, 599, 747, 774, 802, 834, 851, 867, 896, 906, 930, 960, 989, 1010, 1053, 1072, 1077, 1091, 1102, 1133, 1154, 1173, 1192, 1202, 1220, 1223, 1230, 1254, 1287, 1317, 1332, 1357, 1368, 1383, 1395, 1400, 1430, 1459, 1476, 1481, 1492, 1510, 1523, 3010, 3032, 3051, 3056, 3078, 3089, 3099, 3110, 3144, 3151, 3166, 3231, 3245
Zero-point energy: 134.7 kcal/mol
Entropy at 298.15 K (vibrations below 60 cm^-1 counted as 60): 450.1 J/(mol K)
Rotational constants (GHz): 1.283, 0.579, 0.470

**FC(F)(F)[C@@H]1CCC[C@@H](Cc2ccccc2)O1, C13H15F3O**

Harmonic vibrations (cm^-1): 27, 40, 49, 71, 92, 102, 171, 211, 238, 259, 280, 320, 351, 406, 412, 426, 455, 508, 522, 556, 575, 611, 629, 643, 707, 712, 760, 790, 827, 841, 859, 872, 906, 925, 938, 976, 982, 988, 1005, 1019, 1050, 1063, 1083, 1097, 1117, 1138, 1152, 1164, 1173, 1196, 1199, 1212, 1231, 1243, 1253, 1294, 1319, 1324, 1334, 1344, 1351, 1362, 1374, 1387, 1402, 1416, 1428, 1486, 1488, 1498, 1506, 1513, 1533, 1632, 1655, 3030, 3042, 3049, 3050, 3058, 3066, 3088, 3102, 3108, 3118, 3168, 3173, 3187, 3196, 3208
Zero-point energy: 164.0 kcal/mol
Entropy at 298.15 K (vibrations below 60 cm^-1 counted as 60): 513.5 J/(mol K)
Rotational constants (GHz): 1.009, 0.230, 0.211